Reaction energies, calculated (isolated molecules, 298.15 K, ±0.03 eV)

{"reaction": "C#Cc1cc(S)ccn1 + O[N+](=O)[O-] = C#Cc1cc(S)cc([N+](=O)[O-])n1 + O", "heat_of_reaction_ev": -1.194, "gibbs_energy_of_reaction_ev": -1.134}
{"reaction": "C#Cc1cc(S)ccn1 + ClCl = C#Cc1cc(S)c(Cl)cn1 + Cl", "heat_of_reaction_ev": -1.238, "gibbs_energy_of_reaction_ev": -1.210}
{"reaction": "C=CC1COC(=O)C1COC + BrBr = COCC1C(=O)OCC1C(Br)CBr", "heat_of_reaction_ev": -1.249, "gibbs_energy_of_reaction_ev": -0.716}
{"reaction": "C=CC1COC(=O)C1COC + Br = COCC1C(=O)OCC1CCBr", "heat_of_reaction_ev": -0.721, "gibbs_energy_of_reaction_ev": -0.239}
{"reaction": "CCC(=O)CCF + C = CCC=O + CCCF", "heat_of_reaction_ev": 0.379, "gibbs_energy_of_reaction_ev": 0.317}
{"reaction": "CCC(=O)CCF + [H][H] = CCC(O)CCF", "heat_of_reaction_ev": -0.623, "gibbs_energy_of_reaction_ev": -0.216}